Vibrations, calculated (isolated molecules, harmonic)

N#Cc1n[nH]nc1C#CCC(=O)[C@@H]1CCC[C@H]2CCC[C@H]2C1, C17H20N4O

Vibrational wavenumbers, cm⁻¹: 17, 26, 38, 53, 70, 91, 97, 103, 122, 166, 173, 179, 231, 243, 275, 291, 308, 338, 356, 381, 388, 426, 433, 460, 479, 501, 508, 514, 586, 588, 604, 624, 643, 674, 686, 714, 749, 754, 801, 838, 847, 862, 886, 904, 919, 924, 960, 971, 998, 1000, 1006, 1018, 1022, 1049, 1058, 1084, 1098, 1105, 1120, 1167, 1173, 1192, 1198, 1207, 1212, 1223, 1230, 1239, 1272, 1278, 1280, 1288, 1311, 1317, 1326, 1333, 1339, 1340, 1351, 1359, 1370, 1383, 1394, 1401, 1406, 1420, 1452, 1465, 1481, 1488, 1494, 1497, 1502, 1508, 1514, 1518, 1541, 1776, 2298, 2320, 2983, 3005, 3023, 3027, 3035, 3036, 3040, 3041, 3049, 3056, 3058, 3063, 3072, 3081, 3085, 3086, 3088, 3106, 3109, 3665
Zero-point energy: 920.7 kJ/mol
Entropy at 298.15 K (vibrations below 60 cm^-1 counted as 60): 604.7 J/(mol K)
Rotational constants (GHz): 0.436, 0.209, 0.173

NC[C@@H](NC1CCC1)C(=O)O, C7H14N2O2

Vibrational wavenumbers, cm⁻¹: 45, 53, 80, 107, 123, 173, 227, 260, 318, 357, 374, 451, 528, 574, 594, 634, 751, 789, 795, 820, 857, 893, 916, 934, 936, 949, 983, 995, 1003, 1059, 1118, 1153, 1154, 1179, 1203, 1214, 1230, 1251, 1256, 1268, 1280, 1288, 1319, 1335, 1364, 1398, 1417, 1449, 1481, 1485, 1492, 1502, 1519, 1664, 1832, 2983, 3038, 3052, 3062, 3067, 3076, 3091, 3123, 3127, 3142, 3456, 3470, 3508, 3598
Zero-point energy: 575.5 kJ/mol
Entropy at 298.15 K (vibrations below 60 cm^-1 counted as 60): 442.5 J/(mol K)
Rotational constants (GHz): 1.927, 0.631, 0.548